Reaction energies (computed, gas phase, 298.15 K, ±0.8 kcal/mol)

{"reaction": "COc1ccc2cc(S)oc2c1 + nitric acid, O[N+](=O)[O-] = COc1cc2oc(S)cc2cc1[N+](=O)[O-] + water, O", "reaction_enthalpy_kcal_per_mol": -25.2, "gibbs_energy_of_reaction_kcal_per_mol": -23.9}
{"reaction": "COc1ccc2cc(S)oc2c1 + chlorine, ClCl = COc1ccc2c(Cl)c(S)oc2c1 + hydrogen chloride, Cl", "reaction_enthalpy_kcal_per_mol": -27.1, "gibbs_energy_of_reaction_kcal_per_mol": -26.8}
{"reaction": "COc1ccc2cc(S)oc2c1 + chlorine, ClCl = COc1ccc2cc(S)oc2c1Cl + hydrogen chloride, Cl", "reaction_enthalpy_kcal_per_mol": -25.8, "gibbs_energy_of_reaction_kcal_per_mol": -25.3}
{"reaction": "COc1ccc2cc(S)oc2c1 + nitric acid, O[N+](=O)[O-] = COc1ccc2c([N+](=O)[O-])c(S)oc2c1 + water, O", "reaction_enthalpy_kcal_per_mol": -30.4, "gibbs_energy_of_reaction_kcal_per_mol": -28.4}
{"reaction": "COc1ccc2cc(S)oc2c1 + chlorine, ClCl = Sc1cc2ccc(OCCl)cc2o1 + hydrogen chloride, Cl", "reaction_enthalpy_kcal_per_mol": -30.7, "gibbs_energy_of_reaction_kcal_per_mol": -30.0}
{"reaction": "CS(=O)(=O)c1cc2ccc(Br)cc2o1 + chlorine, ClCl = O=S(=O)(CCl)c1cc2ccc(Br)cc2o1 + hydrogen chloride, Cl", "reaction_enthalpy_kcal_per_mol": -22.6, "gibbs_energy_of_reaction_kcal_per_mol": -21.8}
{"reaction": "CS(=O)(=O)c1cc2ccc(Br)cc2o1 + chlorine, ClCl = CS(=O)(=O)c1cc2ccc(Br)c(Cl)c2o1 + hydrogen chloride, Cl", "reaction_enthalpy_kcal_per_mol": -25.4, "gibbs_energy_of_reaction_kcal_per_mol": -24.7}
{"reaction": "CS(=O)(=O)c1cc2ccc(Br)cc2o1 + chlorine, ClCl = CS(=O)(=O)c1oc2cc(Br)ccc2c1Cl + hydrogen chloride, Cl", "reaction_enthalpy_kcal_per_mol": -23.5, "gibbs_energy_of_reaction_kcal_per_mol": -22.9}
{"reaction": "CS(=O)(=O)c1cc2ccc(Br)cc2o1 + nitric acid, O[N+](=O)[O-] = CS(=O)(=O)c1oc2cc(Br)ccc2c1[N+](=O)[O-] + water, O", "reaction_enthalpy_kcal_per_mol": -20.1, "gibbs_energy_of_reaction_kcal_per_mol": -18.3}
{"reaction": "CS(=O)(=O)c1cc2ccc(Br)cc2o1 + nitric acid, O[N+](=O)[O-] = CS(=O)(=O)c1cc2c([N+](=O)[O-])cc(Br)cc2o1 + water, O", "reaction_enthalpy_kcal_per_mol": -27.1, "gibbs_energy_of_reaction_kcal_per_mol": -25.6}
{"reaction": "CS(=O)(=O)c1cc2ccc(Br)cc2o1 + hydrogen chloride, Cl = CS(=O)(=O)c1cc2ccc(Cl)cc2o1 + hydrogen bromide, Br", "reaction_enthalpy_kcal_per_mol": 1.1, "gibbs_energy_of_reaction_kcal_per_mol": 1.0}
{"reaction": "CS(=O)(=O)c1cc2ccc(C#N)cc2o1 + nitric acid, O[N+](=O)[O-] = CS(=O)(=O)c1cc2ccc(C#N)c([N+](=O)[O-])c2o1 + water, O", "reaction_enthalpy_kcal_per_mol": -18.4, "gibbs_energy_of_reaction_kcal_per_mol": -16.9}
{"reaction": "CS(=O)(=O)c1cc2ccc(C#N)cc2o1 + chlorine, ClCl = CS(=O)(=O)c1cc2c(Cl)cc(C#N)cc2o1 + hydrogen chloride, Cl", "reaction_enthalpy_kcal_per_mol": -27.8, "gibbs_energy_of_reaction_kcal_per_mol": -27.2}
{"reaction": "CS(=O)(=O)c1cc2ccc(C#N)cc2o1 + methane, C = hydrogen cyanide, C#N + Cc1ccc2cc(S(C)(=O)=O)oc2c1", "reaction_enthalpy_kcal_per_mol": 7.3, "gibbs_energy_of_reaction_kcal_per_mol": 6.2}
{"reaction": "CS(=O)(=O)c1cc2ccc(C#N)cc2o1 + chlorine, ClCl = N#Cc1ccc2cc(S(=O)(=O)CCl)oc2c1 + hydrogen chloride, Cl", "reaction_enthalpy_kcal_per_mol": -22.5, "gibbs_energy_of_reaction_kcal_per_mol": -21.6}
{"reaction": "CS(=O)(=O)c1cc2ccc(C#N)cc2o1 + nitric acid, O[N+](=O)[O-] = CS(=O)(=O)c1cc2c([N+](=O)[O-])cc(C#N)cc2o1 + water, O", "reaction_enthalpy_kcal_per_mol": -26.1, "gibbs_energy_of_reaction_kcal_per_mol": -24.5}
{"reaction": "CS(=O)(=O)c1cc2ccc(C#N)cc2o1 + water, O = CS(=O)(=O)c1cc2ccc(C(N)=O)cc2o1", "reaction_enthalpy_kcal_per_mol": -18.5, "gibbs_energy_of_reaction_kcal_per_mol": -7.0}
{"reaction": "CS(=O)(=O)c1cc2ccc(C#N)cc2o1 + chlorine, ClCl = CS(=O)(=O)c1cc2cc(Cl)c(C#N)cc2o1 + hydrogen chloride, Cl", "reaction_enthalpy_kcal_per_mol": -26.1, "gibbs_energy_of_reaction_kcal_per_mol": -25.5}
{"reaction": "CS(=O)(=O)c1cc2ccc(C3CC3)cc2o1 + chlorine, ClCl = O=S(=O)(CCl)c1cc2ccc(C3CC3)cc2o1 + hydrogen chloride, Cl", "reaction_enthalpy_kcal_per_mol": -23.6, "gibbs_energy_of_reaction_kcal_per_mol": -22.5}
{"reaction": "CS(=O)(=O)c1cc2ccc(C3CC3)cc2o1 + hydrogen, [H][H] = CC(C)c1ccc2cc(S(C)(=O)=O)oc2c1", "reaction_enthalpy_kcal_per_mol": -37.4, "gibbs_energy_of_reaction_kcal_per_mol": -29.3}
{"reaction": "CS(=O)(=O)c1cc2ccc(C3CC3)cc2o1 + chlorine, ClCl = CS(=O)(=O)c1cc2ccc(C3CC3)c(Cl)c2o1 + hydrogen chloride, Cl", "reaction_enthalpy_kcal_per_mol": -27.4, "gibbs_energy_of_reaction_kcal_per_mol": -26.7}
{"reaction": "CS(=O)(=O)c1cc2ccc(C3CC3)cc2o1 + hydrogen, [H][H] = CCCc1ccc2cc(S(C)(=O)=O)oc2c1", "reaction_enthalpy_kcal_per_mol": -36.5, "gibbs_energy_of_reaction_kcal_per_mol": -28.8}
{"reaction": "CS(=O)(=O)c1cc2ccc(C3CC3)cc2o1 + chlorine, ClCl = CS(=O)(=O)c1oc2cc(C3CC3)ccc2c1Cl + hydrogen chloride, Cl", "reaction_enthalpy_kcal_per_mol": -24.7, "gibbs_energy_of_reaction_kcal_per_mol": -23.9}
{"reaction": "CS(=O)(=O)c1cc2ccc(C3CC3)cc2o1 + nitric acid, O[N+](=O)[O-] = CS(=O)(=O)c1cc2ccc(C3CC3)c([N+](=O)[O-])c2o1 + water, O", "reaction_enthalpy_kcal_per_mol": -23.5, "gibbs_energy_of_reaction_kcal_per_mol": -22.0}
{"reaction": "CS(=O)(=O)c1cc2ccc(C3CC3)cc2o1 + chlorine, ClCl = CS(=O)(=O)c1cc2ccc(C3(Cl)CC3)cc2o1 + hydrogen chloride, Cl", "reaction_enthalpy_kcal_per_mol": -28.8, "gibbs_energy_of_reaction_kcal_per_mol": -27.9}
{"reaction": "CS(=O)(=O)c1cc2ccc(C3CC3)cc2o1 + nitric acid, O[N+](=O)[O-] = CS(=O)(=O)c1oc2cc(C3CC3)ccc2c1[N+](=O)[O-] + water, O", "reaction_enthalpy_kcal_per_mol": -21.8, "gibbs_energy_of_reaction_kcal_per_mol": -19.7}
{"reaction": "CS(=O)(=O)c1cc2ccc(F)cc2o1 + nitric acid, O[N+](=O)[O-] = CS(=O)(=O)c1cc2cc([N+](=O)[O-])c(F)cc2o1 + water, O", "reaction_enthalpy_kcal_per_mol": -21.8, "gibbs_energy_of_reaction_kcal_per_mol": -20.4}
{"reaction": "CS(=O)(=O)c1cc2ccc(F)cc2o1 + chlorine, ClCl = O=S(=O)(CCl)c1cc2ccc(F)cc2o1 + hydrogen chloride, Cl", "reaction_enthalpy_kcal_per_mol": -22.7, "gibbs_energy_of_reaction_kcal_per_mol": -21.8}
{"reaction": "CS(=O)(=O)c1cc2ccc(F)cc2o1 + chlorine, ClCl = CS(=O)(=O)c1cc2ccc(F)c(Cl)c2o1 + hydrogen chloride, Cl", "reaction_enthalpy_kcal_per_mol": -24.5, "gibbs_energy_of_reaction_kcal_per_mol": -23.9}
{"reaction": "CS(=O)(=O)c1cc2ccc(F)cc2o1 + chlorine, ClCl = CS(=O)(=O)c1cc2cc(Cl)c(F)cc2o1 + hydrogen chloride, Cl", "reaction_enthalpy_kcal_per_mol": -25.6, "gibbs_energy_of_reaction_kcal_per_mol": -25.0}
{"reaction": "CS(=O)(=O)c1cc2ccc(F)cc2o1 + nitric acid, O[N+](=O)[O-] = CS(=O)(=O)c1cc2c([N+](=O)[O-])cc(F)cc2o1 + water, O", "reaction_enthalpy_kcal_per_mol": -27.1, "gibbs_energy_of_reaction_kcal_per_mol": -25.5}
{"reaction": "CS(=O)(=O)c1cc2ccc(N)cc2o1 + chlorine, ClCl = Nc1ccc2cc(S(=O)(=O)CCl)oc2c1 + hydrogen chloride, Cl", "reaction_enthalpy_kcal_per_mol": -22.9, "gibbs_energy_of_reaction_kcal_per_mol": -22.1}
{"reaction": "CS(=O)(=O)c1cc2ccc(N)cc2o1 + chlorine, ClCl = CS(=O)(=O)c1cc2c(Cl)cc(N)cc2o1 + hydrogen chloride, Cl", "reaction_enthalpy_kcal_per_mol": -29.0, "gibbs_energy_of_reaction_kcal_per_mol": -28.4}
{"reaction": "CS(=O)(=O)c1cc2ccc(N)cc2o1 + chlorine, ClCl = CS(=O)(=O)c1oc2cc(N)ccc2c1Cl + hydrogen chloride, Cl", "reaction_enthalpy_kcal_per_mol": -24.1, "gibbs_energy_of_reaction_kcal_per_mol": -23.5}
{"reaction": "CS(=O)(=O)c1cc2ccc(N)cc2o1 + nitric acid, O[N+](=O)[O-] = CS(=O)(=O)c1cc2cc([N+](=O)[O-])c(N)cc2o1 + water, O", "reaction_enthalpy_kcal_per_mol": -30.1, "gibbs_energy_of_reaction_kcal_per_mol": -28.3}
{"reaction": "CS(=O)(=O)c1cc2ccc(N)cc2o1 + nitric acid, O[N+](=O)[O-] = CS(=O)(=O)c1cc2c([N+](=O)[O-])cc(N)cc2o1 + water, O", "reaction_enthalpy_kcal_per_mol": -28.9, "gibbs_energy_of_reaction_kcal_per_mol": -27.3}